Computed reaction thermochemistry (gas phase, 298.15 K, ±2 kJ/mol)

{"reaction": "COCC(C)CBr + ammonia (N) -> COCC(C)CN + hydrogen bromide (Br)", "heat_of_reaction_kj_per_mol": 28.1}
{"reaction": "COCC(C)CBr -> C=C(C)COC + hydrogen bromide (Br)", "heat_of_reaction_kj_per_mol": 69.9}
{"reaction": "COCC(C)CC(C)=O + hydrogen cyanide (C#N) -> COCC(C)CC(C)(O)C#N", "heat_of_reaction_kj_per_mol": -38.9}
{"reaction": "COCC(C)CC(C)=O + methane (C) -> ethane (CC) + COCC(C)CC=O", "heat_of_reaction_kj_per_mol": 42.1}